Reaction thermochemistry, calculated (gas phase, 298.15 K, from a machine-learned potential, ±3 kJ/mol)

reaction	type	ΔH (kJ/mol)	ΔG (kJ/mol)
O=S(=O)(O)OCc1ccco1 + O[N+](=O)[O-] = O=[N+]([O-])c1ccc(COS(=O)(=O)O)o1 + O	nitration of the aromatic ring with nitric acid	-101.5	-94.8
O=S(=O)(O)OCc1cccs1 + O[N+](=O)[O-] = O=[N+]([O-])c1ccc(COS(=O)(=O)O)s1 + O	nitration of the aromatic ring with nitric acid	-97.8	-93.9
C#CCOS(=O)(=O)OC + C = C#C + CCOS(=O)(=O)OC	exchange of groups with methane	5.8	5.9